Calculated conformers (gas phase, atoms numbered as in the SMILES, hydrogens last, ±0.4 kJ/mol)

NC[C@H]1C[C@@H]1B(O)O

{"conformer": "1", "shape": "H9-N1-C2-C3 -63°; N1-C2-C3-C4 -151°; C4-C5-B6-O7 -35°; C5-B6-O7-H17 180°; C5-B6-O8-H18 -1°", "energy_above_the_lowest_kj_per_mol": 0.0}
{"conformer": "2", "shape": "H9-N1-C2-C3 -179°; N1-C2-C3-C4 87°; C4-C5-B6-O7 149°; C5-B6-O7-H17 0°; C5-B6-O8-H18 -179°", "energy_above_the_lowest_kj_per_mol": 1.2}
{"conformer": "3", "shape": "H9-N1-C2-C3 -62°; N1-C2-C3-C4 -150°; C4-C5-B6-O7 -31°; C5-B6-O7-H17 -179°; C5-B6-O8-H18 180°", "energy_above_the_lowest_kj_per_mol": 11.0}
{"conformer": "4", "shape": "H9-N1-C2-C3 -180°; N1-C2-C3-C4 -156°; C4-C5-B6-O7 -39°; C5-B6-O7-H17 -2°; C5-B6-O8-H18 -1°", "energy_above_the_lowest_kj_per_mol": 12.5}
{"conformer": "5", "shape": "H9-N1-C2-C3 -176°; N1-C2-C3-C4 -148°; C4-C5-B6-O7 144°; C5-B6-O7-H17 179°; C5-B6-O8-H18 179°", "energy_above_the_lowest_kj_per_mol": 16.4}

C[C@H](O)/C=C/C(=O)C(N)=O

{"conformer": "1", "shape": "C1-C2-O3-H15 178°; C1-C2-C4-C5 113°; C4-C5-C6-O7 0°; C5-C6-C8-N9 -178°; C6-C8-N9-H18 -1°", "energy_above_the_lowest_kj_per_mol": 0.0}
{"conformer": "2", "shape": "C1-C2-O3-H15 -179°; C1-C2-C4-C5 -119°; C4-C5-C6-O7 0°; C5-C6-C8-N9 -180°; C6-C8-N9-H18 -1°", "energy_above_the_lowest_kj_per_mol": 0.8}
{"conformer": "3", "shape": "C1-C2-O3-H15 -58°; C1-C2-C4-C5 128°; C4-C5-C6-O7 1°; C5-C6-C8-N9 177°; C6-C8-N9-H18 179°", "energy_above_the_lowest_kj_per_mol": 1.6}
{"conformer": "4", "shape": "C1-C2-O3-H15 58°; C1-C2-C4-C5 120°; C4-C5-C6-O7 -1°; C5-C6-C8-N9 178°; C6-C8-N9-H18 1°", "energy_above_the_lowest_kj_per_mol": 2.7}
{"conformer": "5", "shape": "C1-C2-O3-H15 -64°; C1-C2-C4-C5 -2°; C4-C5-C6-O7 3°; C5-C6-C8-N9 -180°; C6-C8-N9-H18 0°", "energy_above_the_lowest_kj_per_mol": 4.5}

C[C@H](O)/C=C\C(=O)C(N)=O

{"conformer": "1", "shape": "C1-C2-O3-H15 167°; C1-C2-C4-C5 -169°; C4-C5-C6-O7 -15°; C5-C6-C8-N9 -178°; C6-C8-N9-H18 -179°; hydrogen bond O3-H···O7 2.03 Å", "energy_above_the_lowest_kj_per_mol": 0.0}
{"conformer": "2", "shape": "C1-C2-O3-H15 172°; C1-C2-C4-C5 -136°; C4-C5-C6-O7 142°; C5-C6-C8-N9 169°; C6-C8-N9-H18 7°; hydrogen bond O3-H···O10 1.99 Å", "energy_above_the_lowest_kj_per_mol": 2.6}
{"conformer": "3", "shape": "C1-C2-O3-H15 170°; C1-C2-C4-C5 -92°; C4-C5-C6-O7 12°; C5-C6-C8-N9 178°; C6-C8-N9-H18 2°", "energy_above_the_lowest_kj_per_mol": 3.4}
{"conformer": "4", "shape": "C1-C2-O3-H15 -64°; C1-C2-C4-C5 87°; C4-C5-C6-O7 -5°; C5-C6-C8-N9 180°; C6-C8-N9-H18 180°; hydrogen bond O3-H···O7 1.84 Å", "energy_above_the_lowest_kj_per_mol": 4.1}
{"conformer": "5", "shape": "C1-C2-O3-H15 -45°; C1-C2-C4-C5 -87°; C4-C5-C6-O7 12°; C5-C6-C8-N9 176°; C6-C8-N9-H18 179°", "energy_above_the_lowest_kj_per_mol": 6.8}

CS(=O)(=O)/C=C(/C1CCC1)C1CC1

{"conformer": "1", "shape": "C1-S2-C5-C6 71°; C5-C6-C7-C8 -102°; C5-C6-C11-C12 -119°", "energy_above_the_lowest_kj_per_mol": 0.0}
{"conformer": "2", "shape": "C1-S2-C5-C6 -69°; C5-C6-C7-C8 -7°; C5-C6-C11-C12 122°", "energy_above_the_lowest_kj_per_mol": 0.1}
{"conformer": "3", "shape": "C1-S2-C5-C6 50°; C5-C6-C7-C8 -3°; C5-C6-C11-C12 42°", "energy_above_the_lowest_kj_per_mol": 11.9}
{"conformer": "4", "shape": "C1-S2-C5-C6 -155°; C5-C6-C7-C8 2°; C5-C6-C11-C12 -47°", "energy_above_the_lowest_kj_per_mol": 13.1}

COC/C=C(\C)C#N

{"conformer": "1", "shape": "C1-O2-C3-C4 72°; O2-C3-C4-C5 -123°", "energy_above_the_lowest_kj_per_mol": 0.0}
{"conformer": "2", "shape": "C1-O2-C3-C4 -176°; O2-C3-C4-C5 -136°", "energy_above_the_lowest_kj_per_mol": 0.3}
{"conformer": "3", "shape": "C1-O2-C3-C4 -68°; O2-C3-C4-C5 -60°", "energy_above_the_lowest_kj_per_mol": 2.0}
{"conformer": "4", "shape": "C1-O2-C3-C4 180°; O2-C3-C4-C5 0°", "energy_above_the_lowest_kj_per_mol": 3.0}

CO[C@H]1CSC[C@H](COc2ccncn2)C1

{"conformer": "1", "shape": "C1-O2-C3-C4 60°; C6-C7-C8-O9 177°; C7-C8-O9-C10 -81°; C8-O9-C10-C11 177°; O2 on C3 axial; C8 on C7 equatorial", "energy_above_the_lowest_kj_per_mol": 0.0}
{"conformer": "2", "shape": "C1-O2-C3-C4 165°; C6-C7-C8-O9 63°; C7-C8-O9-C10 -179°; C8-O9-C10-C11 180°; O2 on C3 axial; C8 on C7 equatorial", "energy_above_the_lowest_kj_per_mol": 1.2}
{"conformer": "3", "shape": "C1-O2-C3-C4 59°; C6-C7-C8-O9 -60°; C7-C8-O9-C10 -104°; C8-O9-C10-C11 -179°; O2 on C3 axial; C8 on C7 equatorial", "energy_above_the_lowest_kj_per_mol": 1.7}
{"conformer": "4", "shape": "C1-O2-C3-C4 164°; C6-C7-C8-O9 -63°; C7-C8-O9-C10 -180°; C8-O9-C10-C11 -179°; O2 on C3 axial; C8 on C7 equatorial", "energy_above_the_lowest_kj_per_mol": 2.0}
{"conformer": "5", "shape": "C1-O2-C3-C4 59°; C6-C7-C8-O9 172°; C7-C8-O9-C10 104°; C8-O9-C10-C11 180°; O2 on C3 axial; C8 on C7 equatorial", "energy_above_the_lowest_kj_per_mol": 2.8}